# Electron affinities of radicals, computed (gas phase, 298.15 K, machine-learned potential, ±1.9 kJ/mol)

| radical | anion | electron affinity (kJ/mol) |
| --- | --- | --- |
| N#C[N]Nc1cnno1 | N#C[N-]Nc1cnno1 | 274 |
| N#CN[N]c1cnno1 | N#CN[N-]c1cnno1 | 272 |
| [O]N1CCCC1 | [O-]N1CCCC1 | 45 |
| [C]#CCC(=O)CCC | [C-]#CCC(=O)CCC | 315 |
| C#C[CH]C(=O)CCC | C#C[CH-]C(=O)CCC | 204 |
| C#CCC(=O)[CH]CC | C#CCC(=O)[CH-]CC | 185 |